# Computed isomers of C6H7NO5 (isolated molecules, 298.15 K, machine-learned potential, ±0.5 kcal/mol)

isomer: enthalpy above the lowest of these (kcal/mol)
O=[N+]([O-])CC(O)(O)c1ccco1: 92.5
COC(=O)C(=O)C(=O)NC(C)=O: 14.1
O=C(O)/C=N/C(=O)CCC(=O)O: 3.7
N#CC(O)(CC(=O)O)CC(=O)O: 0.0